# Reaction energies, computed (gas phase, 298.15 K, ±0.8 kcal/mol)

reaction	type	ΔH (kcal/mol)	ΔG (kcal/mol)
CS(=O)(=O)c1ncc(C2CC2)c([N+](=O)[O-])n1 + water, O → CS(=O)(=O)c1ncc(C2CC2)cn1 + nitric acid, O[N+](=O)[O-]	reverse of the nitration of the aromatic ring with nitric acid	24.7	23.3
CS(=O)(=O)c1ncc(C2CC2)c(Cl)n1 + hydrogen chloride, Cl → CS(=O)(=O)c1ncc(C2CC2)cn1 + chlorine, ClCl	reverse of the chlorination of the aromatic ring	30.7	29.9
CS(=O)(=O)c1ncc(CN)c([N+](=O)[O-])n1 + water, O → CS(=O)(=O)c1ncc(CN)cn1 + nitric acid, O[N+](=O)[O-]	reverse of the nitration of the aromatic ring with nitric acid	24.5	22.8
CS(=O)(=O)c1ncc(CN)c(Cl)n1 + hydrogen chloride, Cl → CS(=O)(=O)c1ncc(CN)cn1 + chlorine, ClCl	reverse of the chlorination of the aromatic ring	30.6	29.8
CS(=O)(=O)c1ncc(Cl)c([N+](=O)[O-])n1 + water, O → CS(=O)(=O)c1ncc(Cl)cn1 + nitric acid, O[N+](=O)[O-]	reverse of the nitration of the aromatic ring with nitric acid	19.9	18.8
CS(=O)(=O)c1ncc(Cl)c(Cl)n1 + hydrogen chloride, Cl → CS(=O)(=O)c1ncc(Cl)cn1 + chlorine, ClCl	reverse of the chlorination of the aromatic ring	28.4	27.7
CS(=O)(=O)c1ncc(F)c([N+](=O)[O-])n1 + water, O → CS(=O)(=O)c1ncc(F)cn1 + nitric acid, O[N+](=O)[O-]	reverse of the nitration of the aromatic ring with nitric acid	19.2	17.9
O=S(=O)(CCl)c1ncc(F)cn1 + hydrogen chloride, Cl → CS(=O)(=O)c1ncc(F)cn1 + chlorine, ClCl	reverse of the chlorination of a saturated carbon	22.5	21.9
CS(=O)(=O)c1ncc(S)c(Cl)n1 + hydrogen chloride, Cl → CS(=O)(=O)c1ncc(S)cn1 + chlorine, ClCl	reverse of the chlorination of the aromatic ring	30.2	29.3
CS(=O)(=O)c1ncc(S)c([N+](=O)[O-])n1 + water, O → CS(=O)(=O)c1ncc(S)cn1 + nitric acid, O[N+](=O)[O-]	reverse of the nitration of the aromatic ring with nitric acid	23.5	21.5
CS(=O)(=O)c1ncc([N+](=O)[O-])c(Cl)n1 + hydrogen chloride, Cl → CS(=O)(=O)c1ncc([N+](=O)[O-])cn1 + chlorine, ClCl	reverse of the chlorination of the aromatic ring	24.0	23.3
CS(=O)(=O)c1ncc([N+](=O)[O-])c([N+](=O)[O-])n1 + water, O → CS(=O)(=O)c1ncc([N+](=O)[O-])cn1 + nitric acid, O[N+](=O)[O-]	reverse of the nitration of the aromatic ring with nitric acid	16.3	14.8
CS(=O)c1cnc(-c2ccccc2)nc1 + water, O → CSc1cnc(-c2ccccc2)nc1 + hydrogen peroxide, OO	reverse of the oxidation of the sulfur atom with hydrogen peroxide	49.4	47.7
CSc1cnc(-c2ccccc2[N+](=O)[O-])nc1 + water, O → CSc1cnc(-c2ccccc2)nc1 + nitric acid, O[N+](=O)[O-]	reverse of the nitration of the aromatic ring with nitric acid	25.3	23.4
CNC(=O)c1ncc(SC)cn1 + water, O → CSc1cnc(C(=O)O)nc1 + methylamine, CN	reverse of the condensation of the acid with methylamine	9.6	9.4
COC(=O)c1ncc(SC)cn1 + water, O → CSc1cnc(C(=O)O)nc1 + methanol, CO	reverse of the esterification with methanol	2.9	1.9
CSc1cnc(C(C)(C)CCl)nc1 + hydrogen chloride, Cl → CSc1cnc(C(C)(C)C)nc1 + chlorine, ClCl	reverse of the chlorination of a saturated carbon	30.1	28.9
CS(=O)c1cnc(C(C)(C)C)nc1 + water, O → CSc1cnc(C(C)(C)C)nc1 + hydrogen peroxide, OO	reverse of the oxidation of the sulfur atom with hydrogen peroxide	49.6	47.9
CSc1cnc(C(C)C)nc1Cl + hydrogen chloride, Cl → CSc1cnc(C(C)C)nc1 + chlorine, ClCl	reverse of the chlorination of the aromatic ring	30.7	30.1
propane, CCC + CSc1cnc(C)nc1 → CSc1cnc(C(C)C)nc1 + methane, C	reverse of the exchange of groups with methane	-4.1	-1.7
CS(=O)c1cnc(C(F)(F)F)nc1 + water, O → CSc1cnc(C(F)(F)F)nc1 + hydrogen peroxide, OO	reverse of the oxidation of the sulfur atom with hydrogen peroxide	47.4	46.0
CSc1cnc(C(F)(F)F)nc1[N+](=O)[O-] + water, O → CSc1cnc(C(F)(F)F)nc1 + nitric acid, O[N+](=O)[O-]	reverse of the nitration of the aromatic ring with nitric acid	21.7	20.6
CSc1cnc(C(N)=O)nc1[N+](=O)[O-] + water, O → CSc1cnc(C(N)=O)nc1 + nitric acid, O[N+](=O)[O-]	reverse of the nitration of the aromatic ring with nitric acid	22.9	21.8
CSc1cnc(C(=O)O)nc1 + ammonia, N → CSc1cnc(C(N)=O)nc1 + water, O	reverse of the hydrolysis of the C(=O)-N bond	-3.7	-4.2